Reaction enthalpies from bond strengths, calculated (isolated molecules, 298.15 K, bond dissociation enthalpies in kJ/mol, ±1.8 kJ/mol):

CC(Br)CCF + hydrogen chloride, Cl -> CC(Br)CCCl + hydrogen fluoride, F; broken C-F in CC(Br)CCF 474.4, Cl-H in hydrogen chloride, Cl 431.1; formed C-Cl in CC(Br)CCCl 357.6, F-H in hydrogen fluoride, F 570.3; ΔH 905.5 - 927.9 = -22.4 kJ/mol

CC(Br)CCl + hydrogen sulfide, S -> SCCl + bromoethane, CCBr; broken C-C in CC(Br)CCl 367.1, S-H in hydrogen sulfide, S 380.5; formed C-S in SCCl 297.5, C-H in bromoethane, CCBr 412.7; ΔH 747.6 - 710.2 = 37.4 kJ/mol

CC(Br)CF + chlorine, ClCl -> CC(Cl)Br + FCCl; broken C-C in CC(Br)CF 379.8, Cl-Cl in chlorine, ClCl 242.0; formed C-Cl in CC(Cl)Br 335.5, C-Cl in FCCl 355.1; ΔH 621.8 - 690.6 = -68.8 kJ/mol

CC(Br)OC(F)(F)F + hydrogen chloride, Cl -> CC(Cl)OC(F)(F)F + hydrogen bromide, Br; broken C-Br in CC(Br)OC(F)(F)F 282.5, Cl-H in hydrogen chloride, Cl 431.1; formed C-Cl in CC(Cl)OC(F)(F)F 345.0, Br-H in hydrogen bromide, Br 364.7; ΔH 713.6 - 709.7 = 3.9 kJ/mol